Acidities, calculated (gas phase, 298.15 K, ±2 kJ/mol)

CC(=O)OC(=C=O)CCCl

| ion formed | atom | deprotonation enthalpy (kJ/mol) |
| --- | --- | --- |
| [CH2-]C(=O)OC(=C=O)CCCl | C | 1490.2 |

C=CCOCC=Cc1ccc(N)cc1

| ion formed | atom | deprotonation enthalpy (kJ/mol) |
| --- | --- | --- |
| C=CCOCC=Cc1ccc([NH-])cc1 | N | 1493.3 |